Enthalpies of isomers, calculated (gas phase, 298.15 K, from a machine-learned potential, ±3 kJ/mol)

C9H7FN2O3

isomer	relative enthalpy (kJ/mol)
O=C1N[C@H](c2ccc([N+](=O)[O-])cc2)[C@H]1F	35
O=C1N[C@H](F)[C@H]1c1ccc([N+](=O)[O-])cc1	0

C9H15NO

isomer	relative enthalpy (kJ/mol)
C#CCN(C)C(=O)CC(C)C	70
C#CCCC(=O)N(C)CCC	64
C=CCN(C)C(=O)CC1CC1	52
C=CC/C=N/C(=O)CC(C)C	0

C8H11F3O3

isomer	relative enthalpy (kJ/mol)
COC[C@H]1CC[C@H](OC(F)(F)F)C1=O	103
C=CCC(=O)O[C@H](C)COC(F)(F)F	68
O=C1[C@H](CCO)CC[C@H]1OC(F)(F)F	59
CC(=O)C[C@H](CC=O)COC(F)(F)F	59
COC(=O)[C@H]1CCC[C@H](C(F)(F)F)O1	39
COC(=O)C[C@H](CCC=O)C(F)(F)F	28
CC(=O)OCC[C@H](CC=O)C(F)(F)F	20
CC(=O)O[C@H]1CCC[C@@H](C(F)(F)F)O1	0